**Electron affinities of radicals, calculated (gas phase, 298.15 K, ±0.5 kcal/mol)**

radical: anion | electron affinity (kcal/mol)
- Cc1nc(C[O])co1: Cc1nc(C[O-])co1 | 48.1